Acidities, computed (isolated molecules, 298.15 K, machine-learned potential, ±0.5 kcal/mol)

OCc1ccc(O)cc1

ion formed,atom,deprotonation enthalpy (kcal/mol)
[O-]c1ccc(CO)cc1,O,343.6
[O-]Cc1ccc(O)cc1,O,369.5

Oc1ccc(Br)cc1

ion formed,atom,deprotonation enthalpy (kcal/mol)
[O-]c1ccc(Br)cc1,O,341.8

Oc1ccc(Cl)cc1

ion formed,atom,deprotonation enthalpy (kcal/mol)
[O-]c1ccc(Cl)cc1,O,342.8

Oc1ccc(F)cc1

ion formed,atom,deprotonation enthalpy (kcal/mol)
[O-]c1ccc(F)cc1,O,346.8

Oc1ccc(O)cc1

ion formed,atom,deprotonation enthalpy (kcal/mol)
[O-]c1ccc(O)cc1,O,351.2

Sc1ccc(Br)cc1

ion formed,atom,deprotonation enthalpy (kcal/mol)
[S-]c1ccc(Br)cc1,S,333.7